# Calculated electron affinities of radicals (gas phase, 298.15 K, from a machine-learned potential, ±2 kJ/mol)

radical: anion; electron affinity (kJ/mol)
[O]C(=O)Cc1cccc(C(F)(F)F)c1: O=C([O-])Cc1cccc(C(F)(F)F)c1; 367.8
O=C(O)[CH]c1cccc(C(F)(F)F)c1: O=C(O)[CH-]c1cccc(C(F)(F)F)c1; 236.6
FC(F)(F)C1=C[N]C(C2CC2)=N1: FC(F)(F)c1c[n-]c(C2CC2)n1; 301.1
C[N]c1n[nH]cc1O: C[N-]c1n[nH]cc1O; 144.9
CNC1=N[N]C=C1O: CNc1n[n-]cc1O; 200.4
CNc1n[nH]cc1[O]: CNc1n[nH]cc1[O-]; 151.1
[O]CCCCCOc1ccccc1: [O-]CCCCCOc1ccccc1; 194.5